Calculated enthalpies of homolysis (gas phase, 298.15 K, ±0.5 kcal/mol)

**CC(C)(C)c1ccc2ccc(F)cc2n1**

bond: radicals formed; enthalpy of homolysis (kcal/mol)
C-F: CC(C)(C)c1ccc2cc[c]cc2n1 + [F] (fluorine atom); 126.4
C-H: CC(C)(C)c1ccc2ccc(F)[c]c2n1 + [H] (hydrogen atom); 117.5
C-H: CC(C)(C)c1ccc2c[c]c(F)cc2n1 + [H] (hydrogen atom); 115.4
C-H: CC(C)(C)c1ccc2[c]cc(F)cc2n1 + [H] (hydrogen atom); 113.1
C-H: CC(C)(C)c1c[c]c2ccc(F)cc2n1 + [H] (hydrogen atom); 112.1
C-H: CC(C)(C)c1[c]cc2ccc(F)cc2n1 + [H] (hydrogen atom); 111.9
C-H: [CH2]C(C)(C)c1ccc2ccc(F)cc2n1 + [H] (hydrogen atom); 101.9
C-C: C[C](C)C (tert-butyl radical) + Fc1ccc2cc[c]nc2c1; 95.0
C-C: [CH3] (methyl radical) + C[C](C)c1ccc2ccc(F)cc2n1; 75.2

**CC(=O)c1ccncn1**

C-H: CC(=O)c1[c]cncn1 + [H] (hydrogen atom); 116.1
C-H: CC(=O)c1ccn[c]n1 + [H] (hydrogen atom); 109.2
C-H: CC(=O)c1c[c]ncn1 + [H] (hydrogen atom); 107.2
C-H: [CH2]C(=O)c1ccncn1 + [H] (hydrogen atom); 95.4
C-C: C[C]=O (acetyl radical) + [c]1ccncn1; 92.2
C-C: [CH3] (methyl radical) + O=[C]c1ccncn1; 89.6

**C[Si](C)(C)CCC=O**

C-H: [CH2][Si](C)(C)CCC=O + [H] (hydrogen atom); 101.4
C-H: C[Si](C)(C)[CH]CC=O + [H] (hydrogen atom); 97.8
C-Si: [CH3] (methyl radical) + C[Si](C)CCC=O; 93.0
C-Si: C[Si](C)C + [CH2]CC=O; 90.1
C-H: C[Si](C)(C)CC[C]=O + [H] (hydrogen atom); 89.0
C-H: C[Si](C)(C)C[CH]C=O + [H] (hydrogen atom); 85.7
C-C: [CH2]C[Si](C)(C)C + [CH]=O (formyl radical); 81.4
C-C: [CH2][Si](C)(C)C + [CH2]C=O; 80.2

**CN(C)C1CC(C#N)CO1**

C-C: CN(C)C1C[CH]CO1 + [C]#N; 118.1
C-H: CN(C)C1[CH]C(C#N)CO1 + [H] (hydrogen atom); 99.6
C-H: CN(C)C1CC(C#N)[CH]O1 + [H] (hydrogen atom); 94.7
C-H: [CH2]N(C)C1CC(C#N)CO1 + [H] (hydrogen atom); 94.5
C-H: CN(C)[C]1CC(C#N)CO1 + [H] (hydrogen atom); 92.9
C-H: CN(C)C1C[C](C#N)CO1 + [H] (hydrogen atom); 90.0
C-N: [CH3] (methyl radical) + C[N]C1CC(C#N)CO1; 80.6
C-N: C[N]C + N#CC1C[CH]OC1; 80.4